Bonds broken and formed, computed (gas phase, 298.15 K, bond dissociation enthalpies in kJ/mol, ±2 kJ/mol)

CCN1CCN(c2ccccc2)CC1 + hydrogen chloride (Cl) → ClCCN1CCN(c2ccccc2)CC1 + hydrogen ([H][H]); broken C-H in CCN1CCN(c2ccccc2)CC1 423, Cl-H in hydrogen chloride (Cl) 431; formed C-Cl in ClCCN1CCN(c2ccccc2)CC1 348, H-H in hydrogen ([H][H]) 435; ΔH 854 - 783 = 71 kJ/mol

CN(C)N1CCN(C(N)=O)CC1 + chlorine (ClCl) → CN(C)N1CCN(C(N)=O)C(Cl)C1 + hydrogen chloride (Cl); broken C-H in CN(C)N1CCN(C(N)=O)CC1 395, Cl-Cl in chlorine (ClCl) 242; formed C-Cl in CN(C)N1CCN(C(N)=O)C(Cl)C1 346, H-Cl in hydrogen chloride (Cl) 431; ΔH 637 - 777 = -140 kJ/mol